Proton affinities of CC(C)c1cccnc1F (calculated, isolated molecules, 298.15 K, ±2 kJ/mol)

ion formed,atom,proton affinity (kJ/mol)
CC(C)c1ccc[nH+]c1F,N,907